**Computed isomers (gas phase, 298.15 K)**

C17H19FN2OS (±0.014 eV):

isomer	ΔH relative to the lowest isomer listed (eV)
C[C@@H]1Sc2cc(F)ccc2[C@H]1NCc1cnccc1CCO	0.060
C[C@@H]1Sc2cc(F)ccc2[C@@H]1NCc1cnccc1CCO	0.000

C9H14 (±0.008 eV):

isomer	ΔH relative to the lowest isomer listed (eV)
CC#C[C@@H]1CC[C@@H](C)C1	0.000
CC#C[C@@H]1CC[C@H](C)C1	0.002

C4H9F2O3P (±0.02 eV):

isomer	ΔH relative to the lowest isomer listed (eV)
COP(OC)OCC(F)F	1.579
COP(=O)(CC(F)F)OC	0.165
CO[P@@](C)(=O)OCC(F)F	0.000